Calculated deprotonation enthalpies (isolated molecules, 298.15 K, ±0.5 kcal/mol)

C=Cc1cccc(CN)c1Cl:

ion formed	atom	deprotonation enthalpy (kcal/mol)
C=Cc1cccc(C[NH-])c1Cl	N	385.6

C=Cc1cccc(N)c1N:

ion formed	atom	deprotonation enthalpy (kcal/mol)
C=Cc1cccc(N)c1[NH-]	N	360.0
C=Cc1cccc([NH-])c1N	N	361.3

C=Cc1cccc(OC)c1CN:

ion formed	atom	deprotonation enthalpy (kcal/mol)
C=Cc1cccc(OC)c1C[NH-]	N	387.2